## Conformers (computed, gas phase, atoms numbered as in the SMILES, hydrogens last, ±0.4 kJ/mol)

### C#CCC(C)(C)C=O

| conformer | shape | relative energy (kJ/mol) |
| --- | --- | --- |
| 1 | C2-C3-C4-C5 -61°; C3-C4-C7-O8 0° | 0.00 |
| 2 | C2-C3-C4-C5 -176°; C3-C4-C7-O8 136° | 3.75 |

### CC(=S)OC[S@@](C)=O

| conformer | shape | relative energy (kJ/mol) |
| --- | --- | --- |
| 1 | C1-C2-O4-C5 179°; C2-O4-C5-S6 -82°; O4-C5-S6-C7 159° | 0.00 |
| 2 | C1-C2-O4-C5 -178°; C2-O4-C5-S6 85°; O4-C5-S6-C7 67° | 1.94 |
| 3 | C1-C2-O4-C5 -180°; C2-O4-C5-S6 177°; O4-C5-S6-C7 67° | 2.93 |
| 4 | C1-C2-O4-C5 -178°; C2-O4-C5-S6 176°; O4-C5-S6-C7 176° | 3.66 |
| 5 | C1-C2-O4-C5 178°; C2-O4-C5-S6 -172°; O4-C5-S6-C7 -53° | 4.44 |

### CC(C)[C@@]1(N)CCCNC1

| conformer | shape | relative energy (kJ/mol) |
| --- | --- | --- |
| 1 | C1-C2-C4-N5 -66°; C2-C4-N5-H18 -170°; C2 on C4 equatorial; N5 on C4 axial | 0.00 |
| 2 | C1-C2-C4-N5 174°; C2-C4-N5-H18 81°; C2 on C4 equatorial; N5 on C4 axial; hydrogen bond N5-H···N9 2.30 Å | 0.47 |
| 3 | C1-C2-C4-N5 -71°; C2-C4-N5-H18 -71°; C2 on C4 axial; N5 on C4 equatorial | 5.59 |
| 4 | C1-C2-C4-N5 -67°; C2-C4-N5-H18 169°; C2 on C4 equatorial; N5 on C4 axial | 6.01 |
| 5 | C1-C2-C4-N5 -64°; C2-C4-N5-H18 -63°; C2 on C4 equatorial; N5 on C4 axial | 7.97 |